Vibrations (calculated, gas phase, harmonic)

CS(=O)(=O)[C@]12NCC[C@H]1CC[C@@H]2/N=C\c1ccccn1, C14H19N3O2S:

Vibrational wavenumbers, cm⁻¹: 15, 34, 41, 62, 85, 112, 132, 151, 178, 191, 223, 230, 242, 275, 313, 326, 342, 370, 406, 416, 418, 462, 491, 505, 536, 568, 586, 619, 633, 659, 702, 754, 767, 779, 786, 830, 842, 859, 897, 908, 917, 921, 941, 954, 958, 972, 980, 985, 988, 1010, 1015, 1027, 1049, 1060, 1068, 1077, 1121, 1142, 1153, 1156, 1167, 1172, 1205, 1212, 1230, 1235, 1243, 1274, 1277, 1304, 1320, 1325, 1328, 1335, 1342, 1344, 1360, 1364, 1378, 1431, 1448, 1452, 1468, 1471, 1485, 1496, 1502, 1509, 1530, 1616, 1633, 1697, 3049, 3052, 3055, 3065, 3066, 3081, 3087, 3099, 3104, 3118, 3121, 3131, 3164, 3175, 3188, 3202, 3209, 3215, 3537
Zero-point energy: 850 kJ/mol
Entropy at 298.15 K (vibrations below 60 cm^-1 counted as 60): 568.6 J/(mol K)
Rotational constants (GHz): 0.606, 0.206, 0.184

CS(=O)(=O)[C@]12OCCC[C@]13CSCC[C@H]3CN[C@H]2Cl, C12H20ClNO3S2:

Vibrational wavenumbers, cm⁻¹: 82, 93, 102, 116, 148, 160, 169, 196, 206, 214, 238, 265, 268, 274, 293, 308, 328, 340, 357, 366, 384, 435, 446, 459, 473, 496, 513, 539, 551, 583, 599, 650, 667, 692, 743, 770, 785, 802, 840, 852, 892, 910, 928, 946, 966, 973, 976, 991, 1010, 1025, 1032, 1079, 1084, 1106, 1113, 1124, 1145, 1147, 1174, 1190, 1191, 1230, 1237, 1245, 1262, 1266, 1289, 1294, 1306, 1324, 1328, 1331, 1346, 1359, 1366, 1384, 1393, 1402, 1411, 1422, 1437, 1453, 1466, 1472, 1483, 1491, 1500, 1506, 1513, 1515, 1527, 2994, 3026, 3042, 3050, 3064, 3073, 3075, 3082, 3083, 3087, 3095, 3098, 3110, 3135, 3138, 3141, 3178, 3179, 3213, 3583
Zero-point energy: 854 kJ/mol
Entropy at 298.15 K (vibrations below 60 cm^-1 counted as 60): 548.9 J/(mol K)
Rotational constants (GHz): 0.394, 0.300, 0.264

CS(=O)(=O)[C@H]1[C@H](B(O)O)CC[C@H]1S(N)(=O)=O, C6H14BNO6S2:

Vibrational wavenumbers, cm⁻¹: 26, 54, 72, 121, 132, 156, 174, 191, 207, 221, 243, 259, 272, 284, 308, 341, 362, 394, 416, 433, 461, 496, 517, 526, 548, 585, 623, 645, 660, 701, 730, 770, 778, 808, 846, 876, 913, 924, 970, 978, 983, 1004, 1024, 1047, 1072, 1106, 1126, 1138, 1156, 1168, 1178, 1193, 1220, 1261, 1268, 1283, 1319, 1336, 1348, 1351, 1355, 1358, 1398, 1410, 1438, 1459, 1475, 1501, 1521, 1571, 3024, 3041, 3053, 3059, 3098, 3100, 3128, 3151, 3164, 3180, 3500, 3625, 3676, 3850
Zero-point energy: 615 kJ/mol
Entropy at 298.15 K (vibrations below 60 cm^-1 counted as 60): 530.1 J/(mol K)
Rotational constants (GHz): 0.630, 0.402, 0.285

CS(=O)(=O)[C@@H]1[C@H](B(O)O)CC[C@H]1S(N)(=O)=O, C6H14BNO6S2:

Vibrational wavenumbers, cm⁻¹: 28, 49, 62, 101, 114, 135, 166, 172, 193, 207, 219, 250, 257, 273, 296, 329, 364, 388, 413, 426, 458, 499, 512, 524, 546, 566, 608, 626, 643, 677, 715, 740, 779, 817, 836, 884, 917, 935, 953, 978, 988, 1004, 1031, 1043, 1076, 1088, 1096, 1105, 1156, 1165, 1183, 1187, 1208, 1239, 1276, 1288, 1297, 1332, 1338, 1356, 1358, 1364, 1397, 1402, 1444, 1453, 1458, 1496, 1509, 1593, 3053, 3062, 3068, 3069, 3080, 3103, 3129, 3136, 3172, 3196, 3542, 3656, 3749, 3847
Zero-point energy: 613 kJ/mol
Entropy at 298.15 K (vibrations below 60 cm^-1 counted as 60): 540.9 J/(mol K)
Rotational constants (GHz): 0.673, 0.375, 0.280